Electron affinities of radicals (computed, isolated molecules, 298.15 K, machine-learned potential, ±1.9 kJ/mol)

radical	anion	electron affinity (kJ/mol)
CC(C)([O])C[N+](=O)[O-]	CC(C)([O-])C[N+](=O)[O-]	267